## Calculated bond lengths and angles of C[Si](C)(C)c1nncnc1Br (isolated molecules, atoms numbered as in the SMILES, hydrogens last)

bond	length (Å)
C1-Si2	1.864
Si2-C3	1.864
Si2-C4	1.857
Si2-C5	1.908
C5:N6	1.340
N6:N7	1.336
N7:C8	1.322
C8:N9	1.342
N9:C10	1.306
C10-Br11	1.892
C10:C5	1.410
C1-H12	1.089
C1-H13	1.092
C1-H14	1.091
C3-H15	1.091
C3-H16	1.092
C3-H17	1.089
C4-H18	1.089
C4-H19	1.091
C4-H20	1.089
C8-H21	1.080

angle	value (degrees)
C1-Si2-C3	111.7
C1-Si2-C4	110.4
C1-Si2-C5	109.1
C3-Si2-C4	110.4
C3-Si2-C5	109.1
C4-Si2-C5	106.0
Si2-C5-N6	114.5
Si2-C5-C10	128.3
N6-C5-C10	117.2
C5-N6-N7	120.7
N6-N7-C8	117.8
N7-C8-N9	126.5
C8-N9-C10	114.3
N9-C10-Br11	116.2